Geometry, calculated (isolated molecules, Å, at the energy minimum)

15
C5H7NO2
C -0.807 0.250 0.445
C -1.515 0.982 -1.916
C -1.165 -0.077 -0.975
N 0.173 -0.712 0.915
H 1.641 0.771 1.067
H -0.439 1.280 0.493
H -1.543 -1.078 -1.147
C 2.373 -1.241 1.612
O 3.501 -0.904 1.885
H -2.152 0.757 -2.761
H 2.032 -2.285 1.680
O -0.224 0.367 -1.951
H -1.697 0.155 1.069
H -1.519 2.010 -1.576
C 1.340 -0.275 1.161

Structure: O=C/C=N/C[C@H]1CO1

14
C4H4F3NO2
F -3.057 -0.403 -0.024
C -0.024 1.281 0.242
C 2.363 -1.545 0.247
H 3.254 -0.941 0.018
O -1.228 0.573 0.572
F -1.472 -0.258 -1.479
H -0.148 1.811 -0.701
N 1.154 0.477 0.154
F -2.581 1.492 -0.932
H 0.183 -1.331 0.562
H 0.123 2.005 1.039
O 2.408 -2.740 0.416
C 1.093 -0.778 0.338
C -2.068 0.356 -0.451

Structure: O=C/C=N/COC(F)(F)F

20
C9H8FNO
H 0.147 3.068 -2.026
F 1.823 -3.829 0.493
H -1.296 -1.440 -1.669
C -0.164 2.560 -1.115
C 0.183 -2.657 -0.711
H 1.887 -1.812 2.097
H 0.120 -3.478 -1.410
H 0.559 4.305 -0.004
C 1.063 -2.728 0.354
C -0.602 -1.519 -0.843
H -1.357 1.340 0.827
C 1.187 -1.711 1.281
N -0.870 1.511 -1.253
C 0.396 -0.576 1.130
O 0.389 2.728 1.229
H -2.376 0.467 -0.336
C -1.356 0.761 -0.094
H 0.484 0.240 1.834
C 0.289 3.245 0.141
C -0.506 -0.474 0.075

Structure: O=C/C=N\Cc1ccc(F)cc1

21
C9H9NO2
H 3.586 1.427 -2.240
H -0.710 1.460 -2.177
C 0.266 0.556 -0.507
O -0.947 0.225 0.071
C 1.443 1.515 -2.355
H 1.434 2.021 -3.310
H -0.426 1.273 1.778
N -1.889 -0.108 2.156
C -2.618 -1.209 1.572
H -3.099 -0.952 0.621
H 3.594 0.249 -0.064
C 0.240 1.206 -1.732
H -3.409 -1.525 2.254
C 1.461 0.198 0.102
C -1.751 -2.417 1.297
C -1.066 0.481 1.406
C 2.653 1.182 -1.753
H 1.445 -0.353 1.031
O -0.551 -2.441 1.391
C 2.658 0.525 -0.529
H -2.314 -3.315 0.988

Structure: O=CC/N=C\Oc1ccccc1

11
C3H5NOS
C -1.741 1.231 0.296
H -1.114 -0.725 -0.268
H 2.406 0.099 -0.899
C 1.465 -0.229 -0.473
H -0.554 -0.198 1.316
H 2.597 -2.240 -0.506
S 1.366 -1.949 -0.074
O -2.904 1.032 0.535
C -0.706 0.130 0.281
N 0.535 0.609 -0.290
H -1.351 2.240 0.080

Structure: O=CC/N=C\S